Reaction enthalpies from bond strengths, calculated (gas phase, 298.15 K, bond dissociation enthalpies in kcal/mol, ±0.5 kcal/mol)

CC=NC[N+](=O)[O-] + S (hydrogen sulfide) → CC=NS + C[N+](=O)[O-] (nitromethane): ΔH 7.1 kcal/mol
  broken: N-C in CC=NC[N+](=O)[O-] 73.7, S-H in S (hydrogen sulfide) 90.9
  formed: N-S in CC=NS 56.5, C-H in C[N+](=O)[O-] (nitromethane) 101.0

CCC=NCC#N + N (ammonia) → CN (methylamine) + CC=NCC#N: ΔH 10.9 kcal/mol
  broken: C-C in CCC=NCC#N 79.7, N-H in N (ammonia) 107.2
  formed: C-N in CN (methylamine) 84.2, C-H in CC=NCC#N 91.8

CCC=NCCC + BrBr (bromine) → CCC=NCC(C)Br + Br (hydrogen bromide): ΔH -13.6 kcal/mol
  broken: C-H in CCC=NCCC 99.7, Br-Br in BrBr (bromine) 46.0
  formed: C-Br in CCC=NCC(C)Br 72.1, H-Br in Br (hydrogen bromide) 87.2

CCC=NC[N+](=O)[O-] + N (ammonia) → NC[N+](=O)[O-] + CCC=N: ΔH 3.0 kcal/mol
  broken: C-N in CCC=NC[N+](=O)[O-] 74.0, N-H in N (ammonia) 107.2
  formed: C-N in NC[N+](=O)[O-] 89.0, N-H in CCC=N 89.2

CCCC=NCC(C)(C)C + N (ammonia) → CCN (ethylamine) + CC=NCC(C)(C)C: ΔH 9.0 kcal/mol
  broken: C-C in CCCC=NCC(C)(C)C 77.8, N-H in N (ammonia) 107.2
  formed: C-N in CCN (ethylamine) 85.1, C-H in CC=NCC(C)(C)C 90.9